Calculated effects of one substituent (isolated molecules, 298.15 K, machine-learned potential, ±2 kJ/mol)

**Bond dissociation enthalpy**

substituent: molecule, product, bond dissociation enthalpy (kJ/mol)
hydroxymethyl: O=NOCCCCO, O=NO[CH]CCCO + [H], 402.8
phenyl: O=NOCCCc1ccccc1, O=NO[CH]CCc1ccccc1 + [H], 405.1
vinyl: C=CCCCON=O, C=CCC[CH]ON=O + [H], 405.1
chloro: O=NOCCCCl, O=NO[CH]CCCl + [H], 405.7
methoxy: COCCCON=O, COCC[CH]ON=O + [H], 406.7

bromo: O=CN1CCN(Br)CC1, O=CN1[CH]CN(Br)CC1 + [H], 393.9
tert-butyl: CC(C)(C)N1CCN(C=O)CC1, CC(C)(C)N1C[CH]N(C=O)CC1 + [H], 394.3
cyclopropyl: O=CN1CCN(C2CC2)CC1, O=CN1[CH]CN(C2CC2)CC1 + [H], 394.9
methylthio: CSN1CCN(C=O)CC1, CSN1C[CH]N(C=O)CC1 + [H], 396.4
acetoxy: CC(=O)ON1CCN(C=O)CC1, CC(=O)ON1C[CH]N(C=O)CC1 + [H], 397.1

**Proton affinity**

substituent: molecule, product, proton affinity (kJ/mol)
trifluoromethyl: N#CCC(=O)C(=O)CC(F)(F)F, N#CCC(=[OH+])C(=O)CC(F)(F)F, 714.0
H: CC(=O)C(=O)CC#N, CC(=O)C(=[OH+])CC#N, 730.5
vinyl: C=CCC(=O)C(=O)CC#N, C=CCC(=O)C(=[OH+])CC#N, 746.5
chloromethyl: N#CCC(=O)C(=O)CCCl, N#CCC(=[OH+])C(=O)CCCl, 747.1
benzyl: N#CCC(=O)C(=O)CCc1ccccc1, N#CCC(=[OH+])C(=O)CCc1ccccc1, 785.7